Calculated enthalpies of isomers (isolated molecules, 298.15 K)

C12H17NO (±0.2 kcal/mol)

isomer,relative enthalpy (kcal/mol)
COCN(C)/C=C\Cc1ccccc1,4.7
COCN(C)/C=C/Cc1ccccc1,0.0

C9H11NO2S (±0.6 kcal/mol)

isomer,relative enthalpy (kcal/mol)
CS(=O)(=O)c1ccnc(C2CC2)c1,35.9
C=CCc1ncccc1S(C)(=O)=O,32.8
N#C[C@](O)(CCO)Cc1cccs1,20.6
COCC(=O)Nc1cccc(S)c1,9.7
O=C(Oc1ccsn1)C1CCCC1,8.0
N[C@H](C(=O)OCS)c1ccccc1,5.3
CSc1cccc(OCC(N)=O)c1,4.0
CSc1cc(N)cc(OC(C)=O)c1,0.0

C2H7N3O4S (±0.5 kcal/mol)

isomer,relative enthalpy (kcal/mol)
NCNS(=O)(=O)C[N+](=O)[O-],5.9
NCS(=O)(=O)NC[N+](=O)[O-],0.0

C6H11NOS (±0.4 kcal/mol)

isomer,relative enthalpy (kcal/mol)
C=CCCOC(=S)CN,22.3
NCC(=O)SCC1CC1,14.5
C=CCCC(=O)SCN,6.8
C=C(C)CSC(=O)CN,5.1
C=CCCC(=O)NCS,0.0